## Computed conformers of C[C@@H](c1cc(S(C)(=O)=O)nnn1)C1CCCC1 (gas phase, atoms numbered as in the SMILES, hydrogens last, machine-learned potential, ±0.4 kJ/mol)

conformer: shape, energy above the lowest (kJ/mol)
1: C1-C2-C3-C4 -123°; C4-C5-S6-C7 -142°; C1-C2-C13-C14 62°, 0.00
2: C1-C2-C3-C4 -116°; C4-C5-S6-C7 146°; C1-C2-C13-C14 62°, 0.14
3: C1-C2-C3-C4 65°; C4-C5-S6-C7 144°; C1-C2-C13-C14 62°, 1.30
4: C1-C2-C3-C4 74°; C4-C5-S6-C7 -139°; C1-C2-C13-C14 180°, 1.62
5: C1-C2-C3-C4 35°; C4-C5-S6-C7 -141°; C1-C2-C13-C14 179°, 3.74